Electron affinities of radicals (calculated, gas phase, 298.15 K, from a machine-learned potential, ±1.8 kJ/mol)

radical: anion, electron affinity (kJ/mol)
[O-][N+]#C[C](F)F: [O-][N+]#C[C-](F)F, 183
[O-][N+]#C[C]1CCC1: [O-][N+]#C[C-]1CCC1, 131
[O-][N+]#C[CH]CO: [O-][N+]#C[CH-]CO, 175
[O]CCC#[N+][O-]: [O-]CCC#[N+][O-], 250